Proton affinities (calculated, gas phase, 298.15 K, ±0.5 kcal/mol):

OCCC#CCCl:

ion formed: atom; proton affinity (kcal/mol)
[OH2+]CCC#CCCl: O; 191.3

C#CCC(O)(C#N)CO:

C#CCC(O)(C#[NH+])CO: N; 190.4
C#CCC(O)(C#N)C[OH2+]: O; 185.3
C#CCC([OH2+])(C#N)CO: O; 182.3

CC#Cc1cc(S)no1:

CC#Cc1cc(S)[nH+]o1: N; 209.4
CC#Cc1cc([SH2+])no1: S; 178.6

CN(C)C1C=N1:

C[NH+](C)C1C=N1: N; 221.8

COc1cscn1:

COc1csc[nH+]1: N; 218.0
C[OH+]c1cscn1: O; 183.6

COOC(C)CCO:

COOC(C)CC[OH2+]: O; 208.1
CO[OH+]C(C)CCO: O; 207.0

C#CCC(=O)OCCl:

C#CCC(=[OH+])OCCl: O; 193.6
C#CCC(=O)[OH+]CCl: O; 174.7

O=C1CC(O)C(=O)N1:

O=C1CC(O)C(=[OH+])N1: O; 194.5
O=C1NC(=[OH+])CC1O: O; 192.7
O=C1CC([OH2+])C(=O)N1: O; 176.9